**Enthalpies of homolysis (computed, isolated molecules, 298.15 K, some bonds left out, machine-learned potential, ±0.5 kcal/mol)**

O=[N+]([O-])C=CC1CC1

bond	radicals formed	enthalpy of homolysis (kcal/mol)
C-H	O=[N+]([O-])[C]=CC1CC1 + [H]	116.2
C-C	[CH]=C[N+](=O)[O-] + [CH]1CC1	114.0
C-H	O=[N+]([O-])C=CC1[CH]C1 + [H]	107.9
C-H	O=[N+]([O-])C=[C]C1CC1 + [H]	107.9
C-H	O=[N+]([O-])C=C[C]1CC1 + [H]	93.0
C-N	O=[N+][O-] + [CH]=CC1CC1	71.8

O=[N+]([O-])C=CCO

bond	radicals formed	enthalpy of homolysis (kcal/mol)
C-H	O=[N+]([O-])[C]=CCO + [H]	117.5
C-H	O=[N+]([O-])C=[C]CO + [H]	109.7
O-H	[O]CC=C[N+](=O)[O-] + [H]	106.3
C-C	[CH]=C[N+](=O)[O-] + [CH2]O	101.0
C-O	[CH2]C=C[N+](=O)[O-] + [OH]	78.1
C-H	O=[N+]([O-])C=C[CH]O + [H]	72.5
C-N	O=[N+][O-] + [CH]=CCO	72.0

O=[N+]([O-])C=CO[N+](=O)[O-]

bond	radicals formed	enthalpy of homolysis (kcal/mol)
C-H	O=[N+]([O-])[C]=CO[N+](=O)[O-] + [H]	119.3
C-O	[CH]=C[N+](=O)[O-] + [O][N+](=O)[O-]	91.7
C-N	O=[N+][O-] + [CH]=CO[N+](=O)[O-]	70.8
N-O	[O]C=C[N+](=O)[O-] + O=[N+][O-]	16.4

O=[N+]([O-])C=C[SiH3]

bond	radicals formed	enthalpy of homolysis (kcal/mol)
C-H	O=[N+]([O-])[C]=C[SiH3] + [H]	114.4
C-H	O=[N+]([O-])C=[C][SiH3] + [H]	106.2
C-Si	[CH]=C[N+](=O)[O-] + [SiH3]	101.0
Si-H	O=[N+]([O-])C=C[SiH2] + [H]	90.8
C-N	O=[N+][O-] + [CH]=C[SiH3]	69.4

O=[N+]([O-])C=Cc1ccc(C(F)(F)F)cc1

bond	radicals formed	enthalpy of homolysis (kcal/mol)
C-C	[CH]=C[N+](=O)[O-] + FC(F)(F)c1cc[c]cc1	119.1
C-H	O=[N+]([O-])[C]=Cc1ccc(C(F)(F)F)cc1 + [H]	116.3
C-F	O=[N+]([O-])C=Cc1ccc([C](F)F)cc1 + [F]	115.9
C-H	O=[N+]([O-])C=Cc1c[c]c(C(F)(F)F)cc1 + [H]	114.4
C-H	O=[N+]([O-])C=Cc1[c]cc(C(F)(F)F)cc1 + [H]	112.6
C-C	O=[N+]([O-])C=Cc1cc[c]cc1 + F[C](F)F	109.7
C-H	O=[N+]([O-])C=[C]c1ccc(C(F)(F)F)cc1 + [H]	105.7
C-N	O=[N+][O-] + [CH]=Cc1ccc(C(F)(F)F)cc1	70.7

O=[N+]([O-])C=Cc1ccc(Cl)cc1

bond	radicals formed	enthalpy of homolysis (kcal/mol)
C-C	[CH]=C[N+](=O)[O-] + Clc1cc[c]cc1	120.1
C-H	O=[N+]([O-])[C]=Cc1ccc(Cl)cc1 + [H]	116.3
C-H	O=[N+]([O-])C=Cc1c[c]c(Cl)cc1 + [H]	114.8
C-H	O=[N+]([O-])C=Cc1[c]cc(Cl)cc1 + [H]	112.6
C-H	O=[N+]([O-])C=[C]c1ccc(Cl)cc1 + [H]	105.5
C-Cl	O=[N+]([O-])C=Cc1cc[c]cc1 + [Cl]	96.9
C-N	O=[N+][O-] + [CH]=Cc1ccc(Cl)cc1	71.5

O=[N+]([O-])C=Cc1ccc([N+](=O)[O-])cc1

bond	radicals formed	enthalpy of homolysis (kcal/mol)
C-C	[CH]=C[N+](=O)[O-] + O=[N+]([O-])c1cc[c]cc1	118.8
C-H	O=[N+]([O-])[C]=Cc1ccc([N+](=O)[O-])cc1 + [H]	116.3
C-H	O=[N+]([O-])C=Cc1c[c]c([N+](=O)[O-])cc1 + [H]	115.9
C-H	O=[N+]([O-])C=Cc1[c]cc([N+](=O)[O-])cc1 + [H]	113.0
C-H	O=[N+]([O-])C=[C]c1ccc([N+](=O)[O-])cc1 + [H]	105.1
C-N	O=[N+]([O-])C=Cc1cc[c]cc1 + O=[N+][O-]	72.3
C-N	O=[N+][O-] + [CH]=Cc1ccc([N+](=O)[O-])cc1	70.1

O=[N+]([O-])NC=CO

bond	radicals formed	enthalpy of homolysis (kcal/mol)
C-O	[CH]=CN[N+](=O)[O-] + [OH]	110.5
C-H	O=[N+]([O-])NC=[C]O + [H]	110.1
C-H	O=[N+]([O-])N[C]=CO + [H]	109.4
C-N	[NH][N+](=O)[O-] + [CH]=CO	103.7
N-H	O=[N+]([O-])[N]C=CO + [H]	79.0
O-H	[O]C=CN[N+](=O)[O-] + [H]	75.6
N-N	O=[N+][O-] + [NH]C=CO	25.3